## Tautomeric equilibria (computed, gas phase, 298.15 K, from a machine-learned potential, ±0.7 kcal/mol)

tautomer A: tautomer B, ΔH (A to B) (kcal/mol), ΔG (A to B) (kcal/mol)
CC(=O)OCOc1cccc(-c2ccccc2)c1: C=C(O)OCOc1cccc(-c2ccccc2)c1, 25.4, 26.0
CC(=O)OCOc1cccc(C(=O)O)c1: C=C(O)OCOc1cccc(C(=O)O)c1, 26.7, 27.2
CC(=O)OCOc1cccc(C(C)=O)c1: C=C(O)OCOc1cccc(C(=C)O)c1, 37.9, 38.9
CC(=O)OCOc1cccc(C(C)=O)c1: C=C(O)c1cccc(OCOC(C)=O)c1, 12.5, 13.2
CC(=O)OCOc1cccc(C(C)=O)c1: C=C(O)OCOc1cccc(C(C)=O)c1, 26.0, 26.6
CC(=O)OCOc1cccc(C(F)(F)F)c1: C=C(O)OCOc1cccc(C(F)(F)F)c1, 25.4, 26.1
CC(=O)OCOc1cccc(C2CC2)c1: C=C(O)OCOc1cccc(C2CC2)c1, 26.3, 26.8
CC(=O)OCOc1cccc(Cl)c1: C=C(O)OCOc1cccc(Cl)c1, 25.4, 26.0